## Bond dissociation enthalpies, computed (isolated molecules, 298.15 K, some bonds left out, machine-learned potential, ±0.5 kcal/mol)

### CC(=O)C(C)CC#N

| bond | radicals formed | bond dissociation enthalpy (kcal/mol) |
| --- | --- | --- |
| C-C | C[CH]C(C)=O + [CH2]C#N | 73.7 |
| C-C | C[C]=O + C[CH]CC#N | 82.8 |
| C-C | CC(=O)[CH]CC#N + [CH3] | 83.1 |
| C-C | [CH3] + CC([C]=O)CC#N | 85.2 |
| C-H | C[C](CC#N)C(C)=O + [H] | 90.0 |
| C-H | CC(=O)C(C)[CH]C#N + [H] | 93.8 |
| C-H | [CH2]C(=O)C(C)CC#N + [H] | 95.9 |
| C-H | [CH2]C(CC#N)C(C)=O + [H] | 101.9 |
| C-C | [CH2]C(C)C(C)=O + [C]#N | 122.0 |

### CC(CO)C1CCSC1NC(=O)N(c1cnno1)C(C)C

| bond | radicals formed | bond dissociation enthalpy (kcal/mol) |
| --- | --- | --- |
| C-N | CC(CO)C1CCSC1NC(=O)[N]c1cnno1 + C[CH]C | 75.3 |
| C-N | CC(CO)C1CCSC1N[C]=O + CC(C)[N]c1cnno1 | 76.0 |
| C-C | C[CH]C1CCSC1NC(=O)N(c1cnno1)C(C)C + [CH2]O | 86.5 |
| C-C | C[CH]N(C(=O)NC1SCCC1C(C)CO)c1cnno1 + [CH3] | 86.8 |
| C-C | [CH3] + CC(C)N(C(=O)NC1SCCC1[CH]CO)c1cnno1 | 86.9 |
| C-N | CC(CO)C1[CH]SCC1 + CC(C)N(C([NH])=O)c1cnno1 | 87.8 |
| C-C | C[CH]CO + CC(C)N(C(=O)NC1[CH]CCS1)c1cnno1 | 91.3 |
| C-H | CC(CO)C1C[CH]SC1NC(=O)N(c1cnno1)C(C)C + [H] | 93.7 |
| C-H | CC([CH]O)C1CCSC1NC(=O)N(c1cnno1)C(C)C + [H] | 94.0 |
| C-N | CC(CO)C1CCSC1[NH] + CC(C)N([C]=O)c1cnno1 | 94.7 |
| C-H | C[C](CO)C1CCSC1NC(=O)N(c1cnno1)C(C)C + [H] | 95.3 |
| C-H | CC(CO)C1CCS[C]1NC(=O)N(c1cnno1)C(C)C + [H] | 95.5 |
| C-O | [CH2]C(C)C1CCSC1NC(=O)N(c1cnno1)C(C)C + [OH] | 96.9 |
| C-H | C[C](C)N(C(=O)NC1SCCC1C(C)CO)c1cnno1 + [H] | 97.8 |
| C-H | CC(CO)[C]1CCSC1NC(=O)N(c1cnno1)C(C)C + [H] | 99.2 |
| C-H | CC(CO)C1[CH]CSC1NC(=O)N(c1cnno1)C(C)C + [H] | 100.8 |
| C-H | [CH2]C(C)N(C(=O)NC1SCCC1C(C)CO)c1cnno1 + [H] | 101.9 |
| N-H | CC(CO)C1CCSC1[N]C(=O)N(c1cnno1)C(C)C + [H] | 103.3 |
| C-H | [CH2]C(CO)C1CCSC1NC(=O)N(c1cnno1)C(C)C + [H] | 103.4 |
| O-H | CC(C[O])C1CCSC1NC(=O)N(c1cnno1)C(C)C + [H] | 107.1 |
| C-H | CC(CO)C1CCSC1NC(=O)N(c1[c]nno1)C(C)C + [H] | 120.8 |

### CC#CCc1cccc(C(F)(F)F)c1

| bond | radicals formed | bond dissociation enthalpy (kcal/mol) |
| --- | --- | --- |
| C-H | CC#C[CH]c1cccc(C(F)(F)F)c1 + [H] | 78.3 |
| C-C | [CH2]C#CC + FC(F)(F)c1c[c]ccc1 | 90.8 |
| C-H | [CH2]C#CCc1cccc(C(F)(F)F)c1 + [H] | 91.1 |
| C-C | CC#CCc1c[c]ccc1 + F[C](F)F | 110.6 |
| C-C | [C]#CC + [CH2]c1cccc(C(F)(F)F)c1 | 111.0 |
| C-H | CC#CCc1[c]ccc(C(F)(F)F)c1 + [H] | 113.2 |
| C-H | CC#CCc1c[c]cc(C(F)(F)F)c1 + [H] | 113.2 |
| C-H | CC#CCc1[c]c(C(F)(F)F)ccc1 + [H] | 114.3 |
| C-H | CC#CCc1cc[c]c(C(F)(F)F)c1 + [H] | 114.4 |
| C-C | [CH3] + [C]#CCc1cccc(C(F)(F)F)c1 | 125.9 |

### NC1(S)CCCC1

| bond | radicals formed | bond dissociation enthalpy (kcal/mol) |
| --- | --- | --- |
| C-S | N[C]1CCCC1 + [SH] | 68.5 |
| C-N | [NH2] + S[C]1CCCC1 | 81.1 |
| S-H | NC1([S])CCCC1 + [H] | 86.4 |
| C-H | NC1(S)[CH]CCC1 + [H] | 96.5 |
| C-H | NC1(S)C[CH]CC1 + [H] | 96.7 |
| N-H | [NH]C1(S)CCCC1 + [H] | 99.8 |